Calculated tautomers (gas phase, 298.15 K, machine-learned potential, ±1.7 kJ/mol)

tautomer A,tautomer B,ΔH (A to B) (kJ/mol),ΔG (A to B) (kJ/mol)
COC=C(N)CCCO,COCC(=N)CCCO,-13,-9
COCC(N)=CCCO,COCC(=N)CCCO,-10,-8
COC=C(C)N,COCC(C)=N,-7,-7
C=C(N)COC,COCC(C)=N,-14,-17
CP(C)CC(N)=C(F)F,CP(C)CC(=N)C(F)F,-35,-34
CP(C)C=C(N)C(F)F,CP(C)CC(=N)C(F)F,3,4
CP(C)C=CN,CP(C)CC=N,2,1
N#CCC(=N)C=C(N)O,N#CCC(=N)CC(N)=O,-25,-29
N#CCC(N)=CC(=N)O,N#CCC(=N)CC(N)=O,-36,-40
N#CCC(N)=CC(N)=O,N#CCC(=N)CC(N)=O,23,21
N#CC=C(N)CC(N)=O,N#CCC(=N)CC(N)=O,24,21
N#CCCC(N)=C1CO1,N#CCCC(=N)C1CO1,-60,-58
N#CCC=C(N)C1CO1,N#CCCC(=N)C1CO1,-8,-9
N=C(O)CC(=N)Br,N=C(Br)CC(N)=O,-51,-52
N=C(Br)C=C(N)O,N=C(Br)CC(N)=O,-21,-25
NC(=O)C=C(N)Br,N=C(Br)CC(N)=O,10,11
NC(C=O)=CB(O)O,N=C(C=O)CB(O)O,29,30